# Computed conformers (gas phase, atoms numbered as in the SMILES, hydrogens last, ±0.004 eV)

## O=C(C[C@H]1NC[C@H]2NCCC[C@@]23CSC[C@@H]13)[C@@H]1CCCNC1

conformer	shape	relative energy (eV)
1	O1-C2-C3-C4 37°; C2-C3-C4-N5 66°; O1-C2-C17-C18 -60°; C3 on C4 axial; N8 on C7 equatorial; C11 on C12 equatorial; C13 on C12 axial; C15 on C16 equatorial; C6 on C7 equatorial; C13 on C12 axial; C16 on C12 equatorial; C2 on C17 axial	0.000
2	O1-C2-C3-C4 66°; C2-C3-C4-N5 63°; O1-C2-C17-C18 111°	0.048
3	O1-C2-C3-C4 28°; C2-C3-C4-N5 77°; O1-C2-C17-C18 -176°; C3 on C4 axial; N8 on C7 equatorial; C11 on C12 equatorial; C13 on C12 axial; C15 on C16 equatorial; C6 on C7 equatorial; C13 on C12 axial; C16 on C12 equatorial; C2 on C17 axial	0.087
4	O1-C2-C3-C4 -5°; C2-C3-C4-N5 170°; O1-C2-C17-C18 36°	0.102

## O=C(C[C@H]1NC[C@@H]2NCCC[C@]23CSC[C@@H]13)[C@@H]1CCCNC1

conformer	shape	relative energy (eV)
1	O1-C2-C3-C4 -22°; C2-C3-C4-N5 168°; O1-C2-C17-C18 -11°	0.000
2	O1-C2-C3-C4 13°; C2-C3-C4-N5 70°; O1-C2-C17-C18 151°	0.054
3	O1-C2-C3-C4 -45°; C2-C3-C4-N5 64°; O1-C2-C17-C18 15°; hydrogen bond N5-H···O1 2.17 Å	0.068
4	O1-C2-C3-C4 126°; C2-C3-C4-N5 178°; O1-C2-C17-C18 120°	0.074
5	O1-C2-C3-C4 -2°; C2-C3-C4-N5 160°; O1-C2-C17-C18 -146°	0.080

## O=C(C[C@H]1NCCCC[C@H]1Br)c1cnncn1

conformer	shape	relative energy (eV)
1	O1-C2-C3-C4 -128°; C2-C3-C4-N5 35°; O1-C2-C12-C13 22°	0.000
2	O1-C2-C3-C4 -120°; C2-C3-C4-N5 42°; O1-C2-C12-C13 18°	0.051
3	O1-C2-C3-C4 79°; C2-C3-C4-N5 55°; O1-C2-C12-C13 -3°	0.053
4	O1-C2-C3-C4 95°; C2-C3-C4-N5 169°; O1-C2-C12-C13 7°	0.095